Computed isomers (gas phase, 298.15 K)

C13H16O (±0.03 eV)

isomer	enthalpy above the lowest of these (eV)
Cc1ccc([C@H]2CCC=C2CO)cc1	0.595
CC(=O)[C@H]1CC[C@@H](c2ccccc2)C1	0.000
C=C[C@H](CC)O/C=C\c1ccccc1	1.500
CC(C)c1cccc(/C=C/CC=O)c1	0.764
COc1ccc([C@H]2C=C2C(C)C)cc1	2.777
c1ccc([C@H]2CO[C@H](C3CC3)C2)cc1	1.326
COC/C=C/C=C/c1ccc(C)cc1	1.509
CCCC(=O)c1cccc(C2CC2)c1	0.845

C13H16N2O (±0.011 eV)

isomer	enthalpy above the lowest of these (eV)
C=C[C@H](Cc1ccccc1)N/C=C/C(N)=O	0.164
C=C[C@H](Cc1ccccc1)N/C=C\C(N)=O	0.000

C11H13BO4 (±0.011 eV)

isomer	enthalpy above the lowest of these (eV)
O=C(/C=C/Cc1ccccc1)OCB(O)O	0.000
O=C(/C=C\Cc1ccccc1)OCB(O)O	0.064